# Calculated bond dissociation enthalpies (gas phase, 298.15 K, from a machine-learned potential, ±2 kJ/mol)

## Sc1ccnc(-c2ccccc2)c1

bond: radicals formed | bond dissociation enthalpy (kJ/mol)
S-H: [S]c1ccnc(-c2ccccc2)c1 + [H] | 351.0
C-S: [SH] + [c]1ccnc(-c2ccccc2)c1 | 367.5
C-H: Sc1c[c]nc(-c2ccccc2)c1 + [H] | 447.0
C-H: Sc1ccnc(-c2[c]cccc2)c1 + [H] | 466.0
C-H: Sc1[c]c(-c2ccccc2)ncc1 + [H] | 467.7
C-H: Sc1ccnc(-c2c[c]ccc2)c1 + [H] | 471.1
C-H: Sc1ccnc(-c2cc[c]cc2)c1 + [H] | 472.3
C-H: Sc1[c]cnc(-c2ccccc2)c1 + [H] | 476.5
C-C: Sc1c[c]ncc1 + [c]1ccccc1 | 477.7

## CC#CCSSC

C-S: [CH2]C#CC + CS[S] | 194.5
C-S: CC#CCS[S] + [CH3] | 246.8
S-S: CC#CC[S] + C[S] | 275.4
C-H: CC#C[CH]SSC + [H] | 355.0
C-H: [CH2]C#CCSSC + [H] | 378.5
C-H: [CH2]SSCC#CC + [H] | 401.1
C-C: [C]#CC + [CH2]SSC | 492.2
C-C: [CH3] + [C]#CCSSC | 526.0